**Calculated enthalpies of homolysis of CC(=O)NC1C=C(Br)C1 (gas phase, 298.15 K, ±2 kJ/mol)**

| bond | radicals formed | enthalpy of homolysis (kJ/mol) |
| --- | --- | --- |
| C-H | CC(=O)NC1[C]=C(Br)C1 + hydrogen atom ([H]) | 478 |
| N-H | CC(=O)[N]C1C=C(Br)C1 + hydrogen atom ([H]) | 449 |
| C-H | [CH2]C(=O)NC1C=C(Br)C1 + hydrogen atom ([H]) | 412 |
| C-N | acetyl radical (C[C]=O) + [NH]C1C=C(Br)C1 | 401 |
| C-H | CC(=O)NC1[CH]C(Br)=C1 + hydrogen atom ([H]) | 387 |
| C-C | methyl radical ([CH3]) + O=[C]NC1C=C(Br)C1 | 370 |
| C-H | CC(=O)N[C]1C=C(Br)C1 + hydrogen atom ([H]) | 368 |
| C-N | CC([NH])=O + BrC1=C[CH]C1 | 367 |
| C-Br | CC(=O)NC1C=[C]C1 + bromine atom ([Br]) | 350 |